**Computed geometry (isolated molecules, Å, at the energy minimum)**

46
C14H27N2O2P
P 3.6739 1.0986 -2.1203
H 1.4437 4.4896 -0.6015
H 1.5632 -0.2698 -0.7097
H -2.8619 -0.5042 -1.3071
C 0.4662 2.9061 -0.7056
N 2.8176 1.3693 -0.6762
H -1.2171 -3.0223 1.2597
C 0.9889 1.0134 0.9350
H 1.7385 -0.2172 -2.9146
H -0.0115 -1.4401 0.2076
H -0.6871 2.3132 0.9147
H 1.5097 1.7181 1.5895
H -0.4825 -2.3022 2.6712
H -4.6547 -2.2499 1.9706
C -1.6708 -0.1290 0.2901
C 0.2996 -0.0435 1.8032
H -4.2407 -0.2384 0.7387
H 2.6681 -0.2856 0.6511
H -0.2952 0.4537 2.5773
N -2.6293 -0.9599 -0.4347
C -2.5832 -1.8926 2.4379
C -1.1845 -2.1092 1.8564
H 1.0591 -0.6330 2.3220
H -0.4534 0.3641 -1.4230
H 2.7413 0.4077 -4.2285
C -3.7017 -2.1922 1.4395
C -0.0843 1.7979 0.1578
H -3.5166 -3.1768 1.0032
H -1.7680 1.4852 -1.1352
H -2.7046 -2.5671 3.2874
H 5.1857 -0.5508 -1.1539
O 1.1427 3.8206 0.0262
C -0.6092 -0.9721 0.9953
H -2.6894 -0.8805 2.8395
H -2.2050 0.4505 1.0614
C 4.3993 -0.5792 -1.9075
O 0.2738 3.0433 -1.8854
H 3.6553 -1.3247 -1.6214
H 1.6408 1.4983 -3.3674
C 2.3108 0.6477 -3.2558
H -4.6175 -1.5489 -0.3819
C -1.0075 0.8815 -0.6362
H 3.2698 2.0302 -0.0642
C 2.0413 0.3691 0.0324
H 4.8491 -0.8867 -2.8523
C -3.8628 -1.1821 0.3146

Structure: CP(C)NC[C@@H]1C[C@H]2CCCCN[C@@H]2C[C@@H]1C(=O)O

37
C12H19N2PS2Si
C 0.0782 -3.1934 1.3651
H -4.3547 1.9279 -1.0557
C -3.9377 1.2772 -0.2860
C 2.8949 1.2242 -0.1151
H -0.3160 -3.6012 0.4366
H -0.2202 -1.3181 -2.9252
H -3.8115 0.2793 -0.7093
H -0.3442 2.0396 -1.0459
S 0.1476 -1.9849 -1.8210
C 2.8701 0.9959 -1.4892
H -1.6847 1.0535 2.2789
C -1.3816 1.7609 -1.2286
H 1.5156 -1.1146 3.4084
C 2.0408 0.0015 -2.0343
P -2.3558 2.0051 0.3048
C 2.0851 0.4761 0.7216
C -1.6878 -0.6341 1.0455
H -1.7834 2.4097 -2.0077
H 3.5462 1.9909 0.2789
H -1.4157 0.7293 -1.5859
C 1.2123 -0.4979 0.2211
H -4.6492 1.2284 0.5372
Si 0.0190 -1.3275 1.4348
S 2.0042 -0.3670 -3.7507
H 1.1020 -3.5511 1.4848
H -0.1692 -1.2876 3.8823
H -0.5116 -3.6017 2.1883
H 2.1151 0.6736 1.7832
C 0.4979 -0.8065 3.1642
H 0.4267 0.2712 3.3113
C 3.7139 1.7806 -2.3380
H -1.8866 -0.8055 -0.0132
H 2.8182 0.6281 -4.1261
N 4.3867 2.4070 -3.0444
N -1.6874 0.8089 1.3036
H -2.4842 -1.1536 1.5914
C 1.2069 -0.7242 -1.1658

Structure: CP(C)NC[Si](C)(C)c1ccc(C#N)c(S)c1S

38
C12H14BrN4O5PS
H 1.8206 -0.7548 2.7612
N -2.8498 0.8384 3.1842
C 2.6013 -1.6847 0.9882
H 1.7791 -3.4305 -5.3293
C 2.3291 -2.0570 -0.3227
C 1.4972 0.3079 -5.4583
H -0.8532 -0.9678 -0.5681
H 0.9757 1.1439 -4.9975
O 0.5796 1.5637 2.5155
O -0.6587 -0.2313 1.8691
H -0.2903 -2.2353 -2.4830
H 3.5720 -1.8870 1.4150
C 0.3966 -0.8033 1.1518
H -5.0537 2.9054 6.2877
Br 3.7143 -2.8974 -1.3043
S -3.2703 3.9523 5.4699
H -5.4302 3.8758 4.9474
N -4.8379 3.7334 5.7521
O -1.5945 2.5007 3.9306
C 1.0905 -1.8223 -0.9173
C 0.1213 -1.1772 -0.1495
H 1.7601 -2.4237 -6.7755
N -3.6383 1.6610 3.9902
H 1.3842 0.3790 -6.5400
C -0.4356 0.9333 2.4912
C -2.8512 2.6028 4.3914
H 1.1765 -3.2115 -2.5295
C 1.6238 -1.0527 1.7435
C 1.9416 -2.4187 -5.7000
P 0.7688 -1.2632 -4.8772
O -3.1181 5.1316 4.6997
H 2.5596 0.3706 -5.2137
C 0.7895 -2.2040 -2.3408
H 2.9804 -2.1357 -5.5177
N 1.3269 -1.2076 -3.2625
H 2.3330 -1.1229 -3.1639
C -1.6744 1.3732 3.1857
O -2.5654 3.7156 6.6763

Structure: CP(C)NCc1cc(OC(=O)c2nnc(S(N)(=O)=O)o2)ccc1Br

40
C11H16F2N5O4PS
O -1.5445 -0.3423 0.9657
H 0.9947 2.7309 1.1071
C 0.7550 0.9373 2.1868
H 3.1870 -2.0405 -3.6967
F 3.3513 0.9137 1.0917
H 1.3248 2.9507 -1.4873
H 1.2237 1.4439 -2.4187
C -3.9989 0.4101 1.3364
C -5.5363 -0.9354 1.3995
H 0.1304 -3.3876 -1.7463
H -0.8968 2.5247 4.0710
C 2.9226 1.3678 -0.1086
S -0.8706 1.9693 -1.3840
H 1.3035 -4.5121 -1.0278
H 1.5030 -2.6104 -3.7396
H 3.4820 0.8586 -0.8913
C -0.8576 1.9294 0.4511
H 0.5854 -3.2489 -0.0319
O -0.5644 2.4075 3.1781
N -5.2374 -0.7844 2.6578
N -4.7826 -0.1984 0.5175
C 0.6123 1.7263 0.9096
O -3.0603 1.3271 1.0423
H 1.3640 0.0467 2.2029
P 2.3462 -2.3563 -1.4439
C 0.9514 -3.4800 -1.0321
C 1.4175 1.1573 -0.2707
N 1.5598 -0.8286 -1.6113
O -4.1811 0.1406 2.6220
N 0.2213 1.2443 3.3022
H 0.7652 -0.8322 -2.2480
C -1.7896 0.8213 0.8537
H -6.3274 -1.5977 1.0949
N 1.2049 -0.2818 -0.3489
H -1.2492 2.8625 0.8389
H 2.8173 -3.7354 -3.3679
F 3.2229 2.6967 -0.1467
H 0.2516 -0.5193 -0.0984
C 0.9325 1.9374 -1.4945
C 2.4663 -2.7127 -3.2348

Structure: CP(C)NN[C@@]1(C(F)F)CS[C@@H](C(=O)Oc2ncno2)[C@H]1/C=N\O

29
C8H13N6OP
C -2.6727 0.3133 -1.5286
H 1.2357 -1.8224 2.4394
C -0.2853 0.6587 -1.9124
C 2.1039 -1.6767 1.7995
N 1.5898 0.9017 1.2169
P 2.7822 0.0001 2.0513
H -3.0349 -0.3832 1.6146
H 3.8422 -0.4676 -0.1187
H 1.5282 1.8785 1.4693
N 1.3557 0.6567 -0.1420
N -1.5044 0.6596 -3.7513
N -0.3302 0.8441 -4.1197
H -3.6802 0.2136 -1.8941
O 0.5464 0.8546 -2.9451
H 4.9286 -0.7644 1.2498
C -2.3754 0.2446 -0.1797
H -5.3461 0.0023 0.8897
H 1.8189 -1.8273 0.7577
H 2.8616 -2.4112 2.0723
C 0.0266 0.5844 -0.5479
C -1.5774 0.5314 -2.3704
C -1.0468 0.3808 0.2991
N -4.6120 -0.3853 0.3170
H 1.9446 1.1789 -0.7754
C 4.1677 -0.0923 0.8520
H 4.6215 0.8910 0.7319
N -3.3757 0.0991 0.7957
H -4.6547 -1.3967 0.3659
H -0.8576 0.3337 1.3630

Structure: CP(C)NNc1cc(NN)cc2nnoc12

30
C8H16N3O2P
C 0.1573 0.5113 0.0361
C -0.8249 0.5396 2.0492
C 0.2272 -0.7560 0.5585
H -1.2429 -1.8512 -1.7712
C 0.7684 -3.7597 -2.6288
H -0.8755 -0.3892 -2.7109
C -0.8163 2.7040 0.7986
H -1.2714 -1.8920 -3.5492
C -0.3886 -0.7441 1.8444
H 0.6598 3.7841 3.4271
H 0.1799 -4.0167 -1.7475
H 0.2519 -4.1150 -3.5204
H 0.4667 0.9125 -0.9117
O -0.0836 3.4362 2.9335
N 0.7676 -1.9019 -0.0520
H -0.0254 4.6454 1.2500
P 1.0014 -1.9504 -2.7459
H 1.1762 3.3306 1.2825
H -1.1051 1.9045 3.3191
N -0.5180 1.3037 0.9599
C -0.7688 -1.4718 -2.6768
H 1.2779 -2.4609 0.6167
N 1.5891 -1.6456 -1.1702
O -1.5054 1.0504 3.0983
H -0.7843 2.9341 -0.2652
H -0.5032 -1.5652 2.5289
H 2.1279 -0.7937 -1.0714
H -1.8286 2.8990 1.1556
H 1.7396 -4.2479 -2.5726
C 0.1511 3.6060 1.5355

Structure: CP(C)NNc1cc(O)n(CCO)c1